## Reaction enthalpies from bond strengths, calculated (gas phase, 298.15 K, bond dissociation enthalpies in kJ/mol, ±2 kJ/mol)

CC(=O)CC(O)(C#N)C(N)=O + chloromethane (CCl) → acetamide (CC(N)=O) + CC(=O)CC(O)(Cl)C#N
Broken: C-C in CC(=O)CC(O)(C#N)C(N)=O 310.3, C-Cl in chloromethane (CCl) 349.7
Formed: C-C in acetamide (CC(N)=O) 366.9, C-Cl in CC(=O)CC(O)(Cl)C#N 288.3
ΔH = 660.0 - 655.2 = 4.8 kJ/mol

c1[nH]nc2c1CCCC2 + chlorine (ClCl) → ClC1CCCc2n[nH]cc21 + hydrogen chloride (Cl)
Broken: C-H in c1[nH]nc2c1CCCC2 370.0, Cl-Cl in chlorine (ClCl) 242.0
Formed: C-Cl in ClC1CCCc2n[nH]cc21 312.1, H-Cl in hydrogen chloride (Cl) 431.1
ΔH = 612.0 - 743.2 = -131.2 kJ/mol